Computed isomers (gas phase, 298.15 K):

**C7H10O5 (±2 kJ/mol)**

isomer: relative enthalpy (kJ/mol)
O=CCC(=O)OC(=O)CCCO: 41.0
CO[C@@H]1C[C@@H](OC(C)=O)OC1=O: 26.6
O=C(/C=C/[C@@H](O)C(=O)O)CCO: 62.5
C=C[C@@H](CO)OC(=O)CC(=O)O: 36.7
COC(=O)CC(=O)COC(C)=O: 5.8
CC(=O)OCC(=O)COC(C)=O: 0.0
COCC(=O)/C=C\[C@@H](O)C(=O)O: 115.1
COCC(=O)C(=O)CC(=O)OC: 126.5

**C3H5BF3NO2 (±0.8 kJ/mol)**

OB(O)[C@@H]1C[N@]1C(F)(F)F: 0.0
OB(O)[C@@H]1C[N@@]1C(F)(F)F: 0.0

**C14H14O (±3 kJ/mol)**

O=C/C=C/C=C/C=C/Cc1ccccc1: 181.2
C#C/C=C/OCC(=C)c1ccc(C)cc1: 335.4
c1ccc(C[C@@H]2C[C@@H]2c2ccco2)cc1: 173.1
C=C/C=C(/C=C)C(=O)Cc1ccccc1: 192.2
C#CC[C@@H]1CC[C@@H](c2ccccc2)C1=O: 198.2
C#CC/C=C/[C@@H](C=O)Cc1ccccc1: 290.4
CC#C/C=C\c1cccc(CC(C)=O)c1: 212.3
COc1ccccc1Cc1ccccc1: 71.4
C#CCC(=C)CO/C=C\c1ccccc1: 348.4
C#CC/C=C/C=C/c1ccc(OC)cc1: 332.4
CCc1ccc2cccc(C(C)=O)c2c1: 0.0
c1cc2cc(C3CC3)oc2cc1C1CC1: 212.3

**C12H10ClN (±3 kJ/mol)**

C#CC/N=C/C=C/c1ccc(Cl)cc1: 98.9
C#CC[C@@H](Cl)Cc1ccc(C#N)cc1: 0.0
CC#C/N=C/C=C/c1ccc(Cl)cc1: 77.3
CC#C/C=C/C=N/c1ccc(Cl)cc1: 61.9

**C4H4N2O2 (±1.5 kJ/mol)**

N#C[C@@H]1O[C@H]1C(N)=O: 125.4
N#CC(=O)C(=O)CN: 141.0
Nc1coc(C=O)n1: 90.9
NC(=O)c1cocn1: 0.0
Oc1cncnc1O: 8.7
O/N=C\c1ccno1: 318.4
Nc1cc(C=O)on1: 179.3
N#C[C@@H](CC=O)N=O: 313.1
NC(=O)c1ccno1: 107.1
Nc1cc(C=O)no1: 172.9
N#C/C=N/C(=O)CO: 137.0
O/N=C\c1cocn1: 215.3

**C7H11NO2 (±0.8 kJ/mol)**

CC(=O)O/C(=C\N)C1CC1: 0.0
CC(=O)O/C(=C/N)C1CC1: 5.1

**C10H8ClF3 (±1 kJ/mol)**

FC(F)(F)C/C=C/c1cccc(Cl)c1: 0.0
FC(F)(F)C/C=C\c1cccc(Cl)c1: 6.6

**C8H8N2O2 (±2 kJ/mol)**

N#CC[C@@H]1COC(=O)[C@H]1CC#N: 0.0
O=[N+]([O-])c1ccc(N2CC2)cc1: 354.4
O=C(O)[C@@H]1N[C@H]1c1ccncc1: 33.8